Computed bonds broken and formed (gas phase, 298.15 K, bond dissociation enthalpies in kcal/mol, ±0.5 kcal/mol)

CC1CCC(N)(O)O1 + CCl → C + NC1(O)CCC(CCl)O1; broken H-C in CC1CCC(N)(O)O1 103.0, C-Cl in CCl 83.6; formed H-C in C 104.7, C-Cl in NC1(O)CCC(CCl)O1 86.3; ΔH 186.6 - 191.0 = -4.4 kcal/mol